**Enthalpies of isomers (calculated, gas phase, 298.15 K)**

**C13H23ClO (±0.7 kcal/mol)**

isomer: relative enthalpy (kcal/mol)
- C[C@H]([C@@H]1CCCO[C@H]1C)[C@@H]1CCC[C@@H]1Cl: 0.0
- CC(C)(C)[C@@]12CCCC[C@]1(Cl)COCC2: 13.6

**C5H7Cl (±0.16 kcal/mol)**

- C=C/C=C/CCl: 0.0
- C=C/C=C\CCl: 1.6

**C7H16N2 (±0.19 kcal/mol)**

- NC[C@@H]1CCC[C@H]1CN: 0.0
- NC[C@@H]1CCC[C@@H]1CN: 1.9

**C18H21BrN4 (±0.3 kcal/mol)**

- C=Cc1cc(NN)c(/C=N/c2cccc(N(C)C)c2)c(Br)c1C: 0.0
- C=Cc1cc(NN)c(/C=N\c2cccc(N(C)C)c2)c(Br)c1C: 4.3

**C13H20N4O3S (±0.3 kcal/mol)**

- C#C[C@@]1(S(=O)(=O)N(CNN)c2ccc[nH]2)CC[C@H]1COC: 0.0
- C#C[C@@]1(S(=O)(=O)N(CNN)c2ccc[nH]2)CC[C@@H]1COC: 4.6

**C10H12O2S (±0.2 kcal/mol)**

- COc1ccc(/C=C/[C@@H](O)S)cc1: 0.0
- COc1ccc(/C=C\[C@@H](O)S)cc1: 2.2

**C13H19N3O3 (±0.3 kcal/mol)**

- NC[C@@H]1NC[C@H](O)[C@@H]1/C=C/c1ccc(O)cc1NO: 0.0
- NC[C@@H]1NC[C@H](O)[C@@H]1/C=C\c1ccc(O)cc1NO: 0.0
- NC[C@@H]1NC[C@@H](O)[C@H]1/C=C/c1ccc(O)cc1NO: 1.0
- NC[C@@H]1NC[C@@H](O)[C@@H]1/C=C\c1ccc(O)cc1NO: 1.9

**C4H7ClO2 (±0.17 kcal/mol)**

- O[C@@H]1C[C@@H](Cl)CO1: 0.0
- O[C@@H]1C[C@H](Cl)CO1: 0.5